Computed electron affinities of radicals (gas phase, 298.15 K, ±3 kJ/mol)

radical,anion,electron affinity (kJ/mol)
COC1CC2(OC(F)(F)F)CCCC2[N]1,COC1CC2(OC(F)(F)F)CCCC2[N-]1,169